Computed proton affinities of COc1cnc(O)cn1 (gas phase, 298.15 K, machine-learned potential, ±2 kJ/mol):

| ion formed | atom | proton affinity (kJ/mol) |
| --- | --- | --- |
| COc1cnc(O)c[nH+]1 | N | 888 |
| COc1c[nH+]c(O)cn1 | N | 882 |
| C[OH+]c1cnc(O)cn1 | O | 760 |
| COc1cnc([OH2+])cn1 | O | 728 |